# Calculated reaction enthalpies from bond strengths (isolated molecules, 298.15 K, bond dissociation enthalpies in kcal/mol, from a machine-learned potential, ±0.5 kcal/mol)

FC(F)C(=S)CCl + N -> NCl + CC(=S)C(F)F: ΔH 22.8 kcal/mol
  broken: Cl-C in FC(F)C(=S)CCl 60.6, N-H in N 107.2
  formed: Cl-N in NCl 61.3, C-H in CC(=S)C(F)F 83.7